Conformers, calculated (isolated molecules, atoms numbered as in the SMILES, hydrogens last, machine-learned potential, ±0.1 kcal/mol)

**C[C@@H]1[C@@H]2[C@H]1[C@@H](Cl)CS[C@@H]2C#N**

{"conformer": "1", "shape": "differs in other angles", "delta_e_kcal_per_mol": 0.00}
{"conformer": "2", "shape": "differs in other angles", "delta_e_kcal_per_mol": 0.57}
{"conformer": "3", "shape": "differs in other angles", "delta_e_kcal_per_mol": 1.67}

**O=C(CS)NCO**

{"conformer": "1", "shape": "O1-C2-C3-S4 -159°; C2-C3-S4-H10 70°; O1-C2-N5-C6 5°; C2-N5-C6-O7 64°; N5-C6-O7-H14 -68°", "delta_e_kcal_per_mol": 0.00}
{"conformer": "2", "shape": "O1-C2-C3-S4 -87°; C2-C3-S4-H10 57°; O1-C2-N5-C6 8°; C2-N5-C6-O7 64°; N5-C6-O7-H14 -68°", "delta_e_kcal_per_mol": 1.48}
{"conformer": "3", "shape": "O1-C2-C3-S4 -99°; C2-C3-S4-H10 59°; O1-C2-N5-C6 0°; C2-N5-C6-O7 -68°; N5-C6-O7-H14 68°", "delta_e_kcal_per_mol": 1.90}
{"conformer": "4", "shape": "O1-C2-C3-S4 -83°; C2-C3-S4-H10 -65°; O1-C2-N5-C6 8°; C2-N5-C6-O7 65°; N5-C6-O7-H14 -69°", "delta_e_kcal_per_mol": 2.92}
{"conformer": "5", "shape": "O1-C2-C3-S4 99°; C2-C3-S4-H10 -55°; O1-C2-N5-C6 -163°; C2-N5-C6-O7 84°; N5-C6-O7-H14 -68°", "delta_e_kcal_per_mol": 3.00}

14
O=C(CS)NCO conformer 1, 0.00 kcal/mol
O -1.3904 0.1842 -1.0152
C -0.6422 0.3137 -0.0570
C -0.7174 1.5656 0.7987
S 0.7342 1.9730 1.7991
N 0.2379 -0.6426 0.3060
C 0.3614 -1.8152 -0.5305
O 0.8467 -1.5206 -1.8121
H -0.9857 2.3934 0.1499
H -1.5314 1.4299 1.5106
H 1.5305 2.3149 0.7800
H 0.9540 -0.4011 0.9701
H -0.6184 -2.2877 -0.5897
H 1.0699 -2.4914 -0.0634
H 0.1508 -1.0163 -2.2466

14
O=C(CS)NCO conformer 2, 1.48 kcal/mol
O 0.4335 0.6680 -1.3267
C 0.4154 -0.1840 -0.4523
C 0.4339 -1.6565 -0.7834
S -1.2529 -2.2628 -1.0681
N 0.3665 0.1394 0.8669
C 0.1595 1.5284 1.2176
O -1.0823 2.0251 0.8001
H 1.0440 -1.8073 -1.6685
H 0.8302 -2.2532 0.0360
H -1.5341 -1.3977 -2.0490
H 0.0655 -0.5703 1.5121
H 0.9749 2.1002 0.7776
H 0.1930 1.6127 2.2991
H -1.0472 2.0579 -0.1613

14
O=C(CS)NCO conformer 3, 1.90 kcal/mol
O -0.5349 -1.1997 -0.8128
C 0.2160 -0.3298 -0.3959
C 1.6943 -0.3444 -0.7055
S 2.6623 -1.0161 0.6742
N -0.2332 0.6826 0.3803
C -1.6368 0.7325 0.7208
O -2.4545 0.9928 -0.3863
H 1.8515 -0.9348 -1.6019
H 2.0770 0.6623 -0.8678
H 2.0591 -2.2100 0.6908
H 0.3826 1.4297 0.6411
H -1.9043 -0.2185 1.1810
H -1.7853 1.5401 1.4302
H -2.3936 0.2134 -0.9481

14
O=C(CS)NCO conformer 4, 2.92 kcal/mol
O 0.2168 1.4693 -0.8278
C 0.3107 0.6791 0.0947
C 1.5469 0.5750 0.9565
S 2.8114 -0.4639 0.1724
N -0.6979 -0.1798 0.4066
C -1.8328 -0.2559 -0.4861
O -1.5039 -0.7649 -1.7495
H 1.9917 1.5637 1.0272
H 1.3238 0.2105 1.9567
H 2.1187 -1.6074 0.2156
H -0.5097 -0.9471 1.0264
H -2.2527 0.7453 -0.5676
H -2.5640 -0.9280 -0.0487
H -0.9588 -0.0960 -2.1764

**CC(=O)CNS(=O)(=O)c1cccc(N(C)C)c1**

{"conformer": "1", "shape": "C1-C2-C4-N5 162°; C2-C4-N5-S6 -94°; C4-N5-S6-O7 173°; N5-S6-C9-C10 85°; C12-C13-N14-C15 141°", "delta_e_kcal_per_mol": 0.00}
{"conformer": "2", "shape": "C1-C2-C4-N5 -166°; C2-C4-N5-S6 99°; C4-N5-S6-O7 -173°; N5-S6-C9-C10 -80°; C12-C13-N14-C15 165°", "delta_e_kcal_per_mol": 0.12}
{"conformer": "3", "shape": "C1-C2-C4-N5 169°; C2-C4-N5-S6 153°; C4-N5-S6-O7 -179°; N5-S6-C9-C10 96°; C12-C13-N14-C15 166°", "delta_e_kcal_per_mol": 0.22}
{"conformer": "4", "shape": "C1-C2-C4-N5 -174°; C2-C4-N5-S6 -139°; C4-N5-S6-O7 175°; N5-S6-C9-C10 -101°; C12-C13-N14-C15 -17°; hydrogen bond N5-H···O3 2.13 Å", "delta_e_kcal_per_mol": 0.28}

**CCCC(=O)C(=O)CCN**

{"conformer": "1", "shape": "C1-C2-C3-C4 71°; C2-C3-C4-O5 10°; C3-C4-C6-O7 -21°; C4-C6-C8-C9 -90°; C6-C8-C9-N10 52°", "delta_e_kcal_per_mol": 0.00}
{"conformer": "2", "shape": "C1-C2-C3-C4 -72°; C2-C3-C4-O5 -8°; C3-C4-C6-O7 -6°; C4-C6-C8-C9 -176°; C6-C8-C9-N10 66°", "delta_e_kcal_per_mol": 0.08}
{"conformer": "3", "shape": "C1-C2-C3-C4 -71°; C2-C3-C4-O5 -10°; C3-C4-C6-O7 6°; C4-C6-C8-C9 178°; C6-C8-C9-N10 -65°", "delta_e_kcal_per_mol": 0.09}
{"conformer": "4", "shape": "C1-C2-C3-C4 -180°; C2-C3-C4-O5 101°; C3-C4-C6-O7 -10°; C4-C6-C8-C9 -177°; C6-C8-C9-N10 65°", "delta_e_kcal_per_mol": 0.44}
{"conformer": "5", "shape": "C1-C2-C3-C4 -64°; C2-C3-C4-O5 102°; C3-C4-C6-O7 -3°; C4-C6-C8-C9 177°; C6-C8-C9-N10 -66°", "delta_e_kcal_per_mol": 0.77}

**CO[C@@](O)(CO)CCN**

{"conformer": "1", "shape": "C1-O2-C3-O4 -50°; O2-C3-O4-H13 -82°; O2-C3-C5-O6 49°; C3-C5-O6-H16 -39°; O2-C3-C7-C8 59°; hydrogen bond O4-H···N9 1.88 Å; hydrogen bond O6-H···O2 2.20 Å", "delta_e_kcal_per_mol": 0.00}
{"conformer": "2", "shape": "C1-O2-C3-O4 -45°; O2-C3-O4-H13 -121°; O2-C3-C5-O6 -171°; C3-C5-O6-H16 51°; O2-C3-C7-C8 166°; hydrogen bond O4-H···N9 1.83 Å", "delta_e_kcal_per_mol": 3.19}
{"conformer": "3", "shape": "C1-O2-C3-O4 59°; O2-C3-O4-H13 75°; O2-C3-C5-O6 -64°; C3-C5-O6-H16 61°; O2-C3-C7-C8 -52°; hydrogen bond O4-H···O6 2.18 Å", "delta_e_kcal_per_mol": 3.27}
{"conformer": "4", "shape": "C1-O2-C3-O4 60°; O2-C3-O4-H13 73°; O2-C3-C5-O6 -61°; C3-C5-O6-H16 59°; O2-C3-C7-C8 -177°; hydrogen bond O4-H···O6 2.21 Å; hydrogen bond N9-H···O4 2.23 Å", "delta_e_kcal_per_mol": 3.73}
{"conformer": "5", "shape": "C1-O2-C3-O4 64°; O2-C3-O4-H13 60°; O2-C3-C5-O6 46°; C3-C5-O6-H16 -45°; O2-C3-C7-C8 -57°; hydrogen bond O6-H···O2 2.11 Å; hydrogen bond N9-H···O6 2.08 Å", "delta_e_kcal_per_mol": 4.86}

**C/C(=C/c1ccc([N+](=O)[O-])cc1)P(C)C**

{"conformer": "1", "shape": "C2-C3-C4-C5 49°; C6-C7-N8-O9 0°; C1-C2-P13-C14 12°", "delta_e_kcal_per_mol": 0.00}
{"conformer": "2", "shape": "C2-C3-C4-C5 -113°; C6-C7-N8-O9 -180°; C1-C2-P13-C14 86°", "delta_e_kcal_per_mol": 3.00}